**Enthalpies of isomers of C15H23N5O2 (computed, isolated molecules, 298.15 K, machine-learned potential, ±0.3 kcal/mol)**

{"isomer": "O=C(c1nnc[nH]1)[C@]12CCCCC[C@@H]1CCCCN2/C=N\\O", "delta_h_relative_to_the_lowest_isomer_listed_kcal_per_mol": 5.3}
{"isomer": "O=C(c1nnc[nH]1)[C@]12CCCCC[C@H]1CCCCN2/C=N\\O", "delta_h_relative_to_the_lowest_isomer_listed_kcal_per_mol": 3.0}
{"isomer": "O=C(c1nnc[nH]1)[C@]12CCCCC[C@@H]1CCCCN2/C=N/O", "delta_h_relative_to_the_lowest_isomer_listed_kcal_per_mol": 1.7}
{"isomer": "O=C(c1nnc[nH]1)[C@]12CCCCC[C@H]1CCCCN2/C=N/O", "delta_h_relative_to_the_lowest_isomer_listed_kcal_per_mol": 0.0}